Calculated bond lengths and angles (gas phase, atoms numbered as in the SMILES, hydrogens last):

**CS(=O)(=O)[C@@H]1CCc2cnoc2O1**

bond,length (Å)
C1-S2,1.763
S2=O3,1.432
S2=O4,1.434
S2-C5,1.809
C5-C6,1.527
C6-C7,1.534
C7-C8,1.490
C8:C9,1.418
C9:N10,1.310
N10:O11,1.414
O11:C12,1.325
C12-O13,1.341
O13-C5,1.427
C12:C8,1.351

angle,value (degrees)
C1-S2-O3,108.2
C1-S2-O4,109.1
C1-S2-C5,102.9
O3-S2-O4,120.5
O3-S2-C5,108.9
O4-S2-C5,105.8
S2-C5-C6,111.1
S2-C5-O13,108.9
C6-C5-O13,115.0
C5-C6-C7,113.8
C6-C7-C8,106.9
C7-C8-C9,137.1
C7-C8-C12,121.5
C9-C8-C12,101.4

**CS(=O)(=O)[C@@H]1CCc2nccc(Cl)c2NC1**

bond,length (Å)
C1-S2,1.768
S2=O3,1.434
S2=O4,1.436
S2-C5,1.791
C5-C6,1.522
C6-C7,1.530
C7-C8,1.502
C8:N9,1.334
N9:C10,1.335
C10:C11,1.385
C11:C12,1.385
C12-Cl13,1.730
C12:C14,1.395
C14-N15,1.399
N15-C16,1.464
C16-C5,1.523
C14:C8,1.408

angle,value (degrees)
C1-S2-O3,107.6
C1-S2-O4,107.5
C1-S2-C5,105.7
O3-S2-O4,120.0
O3-S2-C5,107.5
O4-S2-C5,107.6
S2-C5-C6,111.6
S2-C5-C16,110.9
C6-C5-C16,114.7
C5-C6-C7,112.3
C6-C7-C8,115.5
C7-C8-N9,116.3
C7-C8-C14,120.9
N9-C8-C14,122.8

**CS(=O)(=O)[C@@H]1CCc2nonc2C1**

bond,length (Å)
C1-S2,1.766
S2=O3,1.435
S2=O4,1.434
S2-C5,1.790
C5-C6,1.535
C6-C7,1.532
C7-C8,1.491
C8:N9,1.301
N9:O10,1.373
O10:N11,1.372
N11:C12,1.301
C12-C13,1.492
C13-C5,1.533
C12:C8,1.419

angle,value (degrees)
C1-S2-O3,108.1
C1-S2-O4,107.7
C1-S2-C5,104.6
O3-S2-O4,120.2
O3-S2-C5,107.8
O4-S2-C5,107.3
S2-C5-C6,107.4
S2-C5-C13,111.3
C6-C5-C13,111.8
C5-C6-C7,111.0
C6-C7-C8,109.1
C7-C8-N9,127.5
C7-C8-C12,123.7
N9-C8-C12,108.8

**CS(=O)(=O)[C@@H]1CN(C(=O)O)[C@@](Cl)(C=O)C1**

bond,length (Å)
C1-S2,1.764
S2=O3,1.433
S2=O4,1.434
S2-C5,1.781
C5-C6,1.529
C6-N7,1.459
N7-C8,1.357
C8=O9,1.210
C8-O10,1.345
N7-C11,1.434
C11-Cl12,1.800
C11-C13,1.541
C13=O14,1.203
C11-C15,1.539
C15-C5,1.527

angle,value (degrees)
C1-S2-O3,108.5
C1-S2-O4,108.3
C1-S2-C5,103.6
O3-S2-O4,120.2
O3-S2-C5,107.0
O4-S2-C5,108.1
S2-C5-C6,110.0
S2-C5-C15,114.1
C6-C5-C15,103.1
C5-C6-N7,100.8
C6-N7-C8,126.3
C6-N7-C11,113.6
C8-N7-C11,119.3
N7-C8-O9,123.7